Reaction thermochemistry, computed (gas phase, 298.15 K, machine-learned potential, ±3 kJ/mol):

reaction                                 ΔH (kJ/mol)
C=CC=CCC(C)=O + NO = C=CC=CCC(C)=NO + O  -47.6